Enthalpies of homolysis (calculated, gas phase, 298.15 K, ±1.9 kJ/mol):

**C=CC(=O)CC(=O)SC**

bond: radicals formed | enthalpy of homolysis (kJ/mol)
C-C: [CH]=C + CSC(=O)C[C]=O | 402.7
C-C: C=C[C]=O + [CH2]C(=O)SC | 322.2
C-C: [CH2]C(=O)C=C + CS[C]=O | 317.4
C-S: C=CC(=O)C[C]=O + C[S] | 316.1
C-S: C=CC(=O)CC(=O)[S] + [CH3] | 325.2
C-H: [CH]=CC(=O)CC(=O)SC + [H] | 463.5
C-H: C=[C]C(=O)CC(=O)SC + [H] | 454.6
C-H: C=CC(=O)[CH]C(=O)SC + [H] | 387.7
C-H: [CH2]SC(=O)CC(=O)C=C + [H] | 400.7

**CC(C)C1CCCC1**

C-C: [CH3] + C[CH]C1CCCC1 | 368.7
C-C: C[CH]C + [CH]1CCCC1 | 351.1
C-H: [CH2]C(C)C1CCCC1 + [H] | 425.6
C-H: C[C](C)C1CCCC1 + [H] | 407.9
C-H: CC(C)[C]1CCCC1 + [H] | 398.4
C-H: CC(C)C1[CH]CCC1 + [H] | 403.2
C-H: CC(C)C1C[CH]CC1 + [H] | 401.3

**COC1CCCCC1N**

C-O: [CH3] + NC1CCCCC1[O] | 349.1
C-O: C[O] + NC1[CH]CCCC1 | 369.2
C-N: COC1[CH]CCCC1 + [NH2] | 368.8
C-H: [CH2]OC1CCCCC1N + [H] | 399.0
C-H: CO[C]1CCCCC1N + [H] | 402.9
C-H: COC1[CH]CCCC1N + [H] | 416.8
C-H: COC1C[CH]CCC1N + [H] | 414.3
C-H: COC1CC[CH]CC1N + [H] | 415.0
C-H: COC1CCC[CH]C1N + [H] | 416.8
C-H: COC1CCCC[C]1N + [H] | 382.5
N-H: COC1CCCCC1[NH] + [H] | 421.6

**COCC(C)SC**

C-O: [CH3] + CSC(C)C[O] | 349.4
C-O: C[O] + [CH2]C(C)SC | 355.3
C-C: [CH2]OC + C[CH]SC | 332.5
C-C: COC[CH]SC + [CH3] | 345.9
C-S: C[CH]COC + C[S] | 304.4
C-S: COCC(C)[S] + [CH3] | 308.1
C-H: [CH2]OCC(C)SC + [H] | 402.7
C-H: CO[CH]C(C)SC + [H] | 392.3
C-H: COC[C](C)SC + [H] | 386.0
C-H: [CH2]C(COC)SC + [H] | 424.8
C-H: [CH2]SC(C)COC + [H] | 390.3

**CC(=O)CC1CCO1**

C-C: [CH3] + O=[C]CC1CCO1 | 355.2
C-C: C[C]=O + [CH2]C1CCO1 | 350.2
C-C: [CH2]C(C)=O + [CH]1CCO1 | 346.0
C-H: [CH2]C(=O)CC1CCO1 + [H] | 401.8
C-H: CC(=O)[CH]C1CCO1 + [H] | 389.6
C-H: CC(=O)C[C]1CCO1 + [H] | 391.1
C-H: CC(=O)CC1[CH]CO1 + [H] | 427.7
C-H: CC(=O)CC1C[CH]O1 + [H] | 399.3

**NCCC=CC=O**

C-N: [NH2] + [CH2]CC=CC=O | 361.3
C-C: [CH2]N + [CH2]C=CC=O | 275.7
C-C: [CH2]CN + [CH]=CC=O | 432.7
C-C: [CH]=CCCN + [CH]=O | 409.9
N-H: [NH]CCC=CC=O + [H] | 419.7
C-H: N[CH]CC=CC=O + [H] | 383.0
C-H: NC[CH]C=CC=O + [H] | 353.3
C-H: NCC[C]=CC=O + [H] | 454.0
C-H: NCCC=[C]C=O + [H] | 471.3
C-H: NCCC=C[C]=O + [H] | 377.4

**O=C(CCl)NCCl**

C-C: O=[C]NCCl + [CH2]Cl | 361.1
C-Cl: [CH2]C(=O)NCCl + [Cl] | 339.5
C-N: O=[C]CCl + [NH]CCl | 408.0
C-N: [NH]C(=O)CCl + [CH2]Cl | 406.6
C-Cl: [CH2]NC(=O)CCl + [Cl] | 324.4
C-H: O=C([CH]Cl)NCCl + [H] | 388.2
N-H: O=C(CCl)[N]CCl + [H] | 471.1
C-H: O=C(CCl)N[CH]Cl + [H] | 396.6

**COC(N)n1cncn1**

C-O: [CH3] + NC([O])n1cncn1 | 369.8
C-O: C[O] + N[CH]n1cncn1 | 345.5
C-N: CO[CH]n1cncn1 + [NH2] | 367.8
C-N: CO[CH]N + C1=NC=N[N]1 | 398.7
C-H: [CH2]OC(N)n1cncn1 + [H] | 410.6
C-H: CO[C](N)n1cncn1 + [H] | 387.3
N-H: COC([NH])n1cncn1 + [H] | 439.3
C-H: COC(N)n1[c]ncn1 + [H] | 496.6
C-H: COC(N)n1cn[c]n1 + [H] | 495.3